Enthalpies of isomers of C7H7NO2, computed (isolated molecules, 298.15 K, ±0.2 kcal/mol)

isomer,ΔH relative to the lowest isomer listed (kcal/mol)
C=C(C#N)/C=C\OC(C)=O,0.9
C=C(C#N)/C=C/OC(C)=O,0.0